Calculated conformers (gas phase, atoms numbered as in the SMILES, hydrogens last, ±0.1 kcal/mol)

CCO[C@H]1CC[C@H]2S[C@H](Br)SC[C@@H]2NC1

conformer	shape	energy above the lowest (kcal/mol)
1	C1-C2-O3-C4 -178°; C2-O3-C4-C5 84°; C6 on C7 equatorial; Br10 on C9 axial; N14 on C13 equatorial	0.00
2	C1-C2-O3-C4 -176°; C2-O3-C4-C5 157°; C6 on C7 equatorial; Br10 on C9 axial; N14 on C13 equatorial	0.38
3	C1-C2-O3-C4 84°; C2-O3-C4-C5 88°; C6 on C7 equatorial; Br10 on C9 axial; N14 on C13 equatorial	0.89
4	C1-C2-O3-C4 -172°; C2-O3-C4-C5 -50°; C6 on C7 equatorial; Br10 on C9 axial; N14 on C13 equatorial	2.23

CCO[C@H]1CC[C@H]2SC[C@H]21

conformer	shape	energy above the lowest (kcal/mol)
1	C1-C2-O3-C4 174°; C2-O3-C4-C5 69°	0.00
2	C1-C2-O3-C4 67°; C2-O3-C4-C5 62°	1.33
3	C1-C2-O3-C4 -69°; C2-O3-C4-C5 103°	1.75
4	C1-C2-O3-C4 178°; C2-O3-C4-C5 167°	2.78

CCO[C@H]1CC[C@H]2SC[C@@H]21

conformer	shape	energy above the lowest (kcal/mol)
1	C1-C2-O3-C4 -180°; C2-O3-C4-C5 178°	0.00
2	C1-C2-O3-C4 69°; C2-O3-C4-C5 156°	1.38
3	C1-C2-O3-C4 80°; C2-O3-C4-C5 75°	1.95
4	C1-C2-O3-C4 169°; C2-O3-C4-C5 -74°	2.79
5	C1-C2-O3-C4 74°; C2-O3-C4-C5 -91°	4.87